Heats of reaction (calculated, gas phase, 298.15 K, machine-learned potential, ±0.04 eV):

reaction	type	ΔH (eV)	Gibbs energy of reaction (eV)
CSc1ccc2cc(C=O)oc2c1 + nitric acid (O[N+](=O)[O-]) → CSc1cc2oc(C=O)cc2cc1[N+](=O)[O-] + water (O)	nitration of the aromatic ring with nitric acid	-1.015	-0.958